# Calculated bonds broken and formed (gas phase, 298.15 K, bond dissociation enthalpies in kJ/mol, ±2 kJ/mol)

NC1CCN(C(=O)O)CC1 + OO -> O=C(O)N1CCC(O)CC1 + NO
Broken: C-N in NC1CCN(C(=O)O)CC1 362.2, O-O in OO 209.5
Formed: C-O in O=C(O)N1CCC(O)CC1 400.3, N-O in NO 265.9
ΔH = 571.7 - 666.2 = -94.5 kJ/mol